Heats of reaction, calculated (gas phase, 298.15 K, ±0.02 eV)

reaction: ΔH (eV) | ΔG (eV)
- C=CCCOC=Cc1ccc(C)cc1 + [H][H] = CCCCOC=Cc1ccc(C)cc1: -1.311 | -0.943
- C=CCCOC=Cc1ccc(C)cc1 + [H][H] = C=CCCOCCc1ccc(C)cc1: -1.036 | -0.675
- C=CCOC=C + C = C=C + C=COCC: 0.143 | 0.104
- C=CCOC=C + Br = C=COCCCBr: -0.769 | -0.320
- C=CCOC=CC + [H][H] = CC=COCCC: -1.374 | -1.004
- C=CCOC=CC + Cl = C=CCOCC(C)Cl: -0.565 | -0.111
- C=CCOC=CC(F)F + O = CC(O)COC=CC(F)F: -0.574 | -0.086
- C=CCOC=CC(F)F + [H][H] = CCCOC=CC(F)F: -1.414 | -1.049